Acidities, computed (gas phase, 298.15 K, ±0.02 eV)

CCOc1cnc[nH]1:

{"ion_formed": "CCOc1cnc[n-]1", "atom": "N", "deprotonation_enthalpy_ev": 15.025}

CCOc1csc(O)c1:

{"ion_formed": "CCOc1csc([O-])c1", "atom": "O", "deprotonation_enthalpy_ev": 14.599}

CCOc1nc[nH]n1:

{"ion_formed": "CCOc1nc[n-]n1", "atom": "N", "deprotonation_enthalpy_ev": 14.893}

CCOc1ncc(S)o1:

{"ion_formed": "CCOc1ncc([S-])o1", "atom": "S", "deprotonation_enthalpy_ev": 14.469}